Conformers, calculated (gas phase, atoms numbered as in the SMILES, hydrogens last, from a machine-learned potential, ±0.1 kcal/mol):

**NCCc1cccc(C(=O)O)c1**

conformer: shape | relative energy (kcal/mol)
1: H13-N1-C2-C3 -66°; N1-C2-C3-C4 63°; C2-C3-C4-C5 -98°; C7-C8-C9-O10 179°; C8-C9-O11-H22 180° | 0.00
2: H13-N1-C2-C3 176°; N1-C2-C3-C4 63°; C2-C3-C4-C5 -98°; C7-C8-C9-O10 -1°; C8-C9-O11-H22 -180° | 0.08
3: H13-N1-C2-C3 57°; N1-C2-C3-C4 -61°; C2-C3-C4-C5 -77°; C7-C8-C9-O10 -180°; C8-C9-O11-H22 180° | 0.33
4: H13-N1-C2-C3 -66°; N1-C2-C3-C4 -179°; C2-C3-C4-C5 89°; C7-C8-C9-O10 -179°; C8-C9-O11-H22 -180° | 0.77
5: H13-N1-C2-C3 -178°; N1-C2-C3-C4 179°; C2-C3-C4-C5 -89°; C7-C8-C9-O10 0°; C8-C9-O11-H22 -180° | 0.88

**O=C1NC(=O)[C@@H](C(F)(F)F)[C@H]1[SiH3]**

conformer: shape; relative energy (kcal/mol)
1: C4-C6-C7-F8 -62°; 0.00
2: C4-C6-C7-F8 57°; 0.37

**CC(C)(C=O)CCc1ccccc1**

conformer: shape | relative energy (kcal/mol)
1: C1-C2-C4-O5 2°; C1-C2-C6-C7 -54°; C2-C6-C7-C8 -175°; C6-C7-C8-C9 -84° | 0.00
2: C1-C2-C4-O5 -109°; C1-C2-C6-C7 -174°; C2-C6-C7-C8 -175°; C6-C7-C8-C9 -92° | 0.11
3: C1-C2-C4-O5 -107°; C1-C2-C6-C7 174°; C2-C6-C7-C8 63°; C6-C7-C8-C9 -113° | 0.22
4: C1-C2-C4-O5 122°; C1-C2-C6-C7 62°; C2-C6-C7-C8 180°; C6-C7-C8-C9 -90° | 0.94
5: C1-C2-C4-O5 -126°; C1-C2-C6-C7 -179°; C2-C6-C7-C8 -81°; C6-C7-C8-C9 123° | 1.38

**c1cc(CCC[C@]23CCCCC[C@H]2COC3)ncn1**

1: C2-C3-C4-C5 124°; C3-C4-C5-C6 -60°; C4-C5-C6-C7 -176°; C5-C6-C7-C8 -47° | 0.00
2: C2-C3-C4-C5 -126°; C3-C4-C5-C6 67°; C4-C5-C6-C7 -162°; C5-C6-C7-C8 -47° | 0.47
3: C2-C3-C4-C5 -76°; C3-C4-C5-C6 -65°; C4-C5-C6-C7 -179°; C5-C6-C7-C8 -49° | 0.80
4: C2-C3-C4-C5 101°; C3-C4-C5-C6 178°; C4-C5-C6-C7 180°; C5-C6-C7-C8 -169° | 1.52
5: C2-C3-C4-C5 -74°; C3-C4-C5-C6 -65°; C4-C5-C6-C7 -178°; C5-C6-C7-C8 -169° | 1.54

**C=C[C@H]1NC(=O)[C@H]1c1ccccc1**

1: C1-C2-C3-N4 129°; C5-C7-C8-C9 -5° | 0.00
2: C1-C2-C3-N4 130°; C5-C7-C8-C9 -176° | 0.00
3: C1-C2-C3-N4 129°; C5-C7-C8-C9 170° | 0.04
4: C1-C2-C3-N4 0°; C5-C7-C8-C9 -170° | 0.45

**C=C[C@H]1NC(=O)[C@@H]1c1ccccc1**

1: C1-C2-C3-N4 133°; C5-C7-C8-C9 -150° | 0.00
2: C1-C2-C3-N4 134°; C5-C7-C8-C9 -11° | 0.01
3: C1-C2-C3-N4 -3°; C5-C7-C8-C9 17° | 0.57